## Acidities of COC(=O)CC(=O)OCC(F)(F)F (computed, isolated molecules, 298.15 K, machine-learned potential, ±2 kJ/mol)

{"ion_formed": "COC(=O)[CH-]C(=O)OCC(F)(F)F", "atom": "C", "deprotonation_enthalpy_kj_per_mol": 1417.8}